Calculated enthalpies of isomers (gas phase, 298.15 K):

**C5H9ClFN (±0.008 eV)**

isomer	enthalpy above the lowest of these (eV)
F[C@@H]1CCC[C@H](Cl)N1	0.000
F[C@@H]1CCC[C@@H](Cl)N1	0.045

**C11H12FNO2S (±0.011 eV)**

isomer	enthalpy above the lowest of these (eV)
O=C(O[C@@H]1N[C@H](F)CCS1)c1ccccc1	0.000
O=C(O[C@@H]1N[C@@H](F)CCS1)c1ccccc1	0.196

**C11H16N2O (±0.03 eV)**

isomer	enthalpy above the lowest of these (eV)
CC/C(=N\Cc1ccc(N)cc1)OC	0.000
CO/C(CCN)=N/Cc1ccccc1	0.254
CCC/C(=N\Cc1ccncc1)OC	0.279
CCC/N=C(\Cc1ccncc1)OC	0.281